Calculated positions (Å), molecules relaxed and distorted. Atoms in the order of the SMILES, hydrogens last

**ClCc1cccc(/C=C\C2CCC2)c1**

2.346 eV higher:
atom,x (Å),y (Å),z (Å)
Cl1,-3.562,-2.589,-1.218
C2,-3.097,-0.941,-1.020
C3,-2.428,-0.740,0.332
C4,-3.092,-0.708,1.439
C5,-2.383,-0.541,2.683
C6,-0.984,-0.542,2.616
C7,-0.235,-0.704,1.546
C8,1.207,-0.680,1.566
C9,1.976,-0.118,0.687
C10,1.661,0.805,-0.513
C11,1.890,0.159,-1.964
C12,2.262,1.554,-2.318
C13,2.603,1.918,-0.811
C14,-0.992,-0.821,0.335
H15,-2.564,-0.681,-1.827
H16,-4.015,-0.427,-1.062
H17,-4.159,-0.608,1.440
H18,-2.878,-0.425,3.660
H19,-0.386,-0.424,3.677
H20,1.637,-1.154,2.398
H21,3.058,-0.207,0.840
H22,0.619,1.064,-0.372
H23,1.042,-0.351,-2.414
H24,2.790,-0.463,-1.928
H25,3.151,1.650,-3.150
H26,1.445,2.125,-2.772
H27,3.604,1.692,-0.668
H28,2.363,2.821,-0.511
H29,-0.380,-0.889,-0.633

Relaxed:
atom,x (Å),y (Å),z (Å)
Cl1,-3.590,-2.667,-1.246
C2,-3.118,-0.950,-0.990
C3,-2.383,-0.778,0.299
C4,-3.084,-0.638,1.496
C5,-2.392,-0.525,2.695
C6,-1.003,-0.542,2.703
C7,-0.281,-0.652,1.510
C8,1.191,-0.660,1.551
C9,2.021,-0.082,0.670
C10,1.658,0.744,-0.511
C11,1.899,0.178,-1.938
C12,2.315,1.596,-2.381
C13,2.595,1.916,-0.897
C14,-0.992,-0.786,0.315
H15,-2.505,-0.675,-1.842
H16,-4.042,-0.380,-1.006
H17,-4.165,-0.638,1.486
H18,-2.935,-0.428,3.625
H19,-0.467,-0.456,3.639
H20,1.629,-1.173,2.399
H21,3.087,-0.204,0.841
H22,0.632,1.107,-0.434
H23,1.061,-0.302,-2.441
H24,2.751,-0.502,-1.938
H25,3.134,1.691,-3.088
H26,1.459,2.160,-2.748
H27,3.625,1.675,-0.634
H28,2.351,2.906,-0.521
H29,-0.453,-0.932,-0.612

**N#CCC=C=CF**

0.438 eV higher:
atom,x (Å),y (Å),z (Å)
N1,1.505,-1.473,2.634
C2,0.733,-0.835,2.094
C3,-0.262,-0.091,1.316
C4,-0.433,-0.568,-0.087
C5,-0.155,0.108,-1.108
C6,0.081,0.895,-2.217
F7,-0.846,1.665,-2.737
H8,0.083,0.939,1.319
H9,-1.263,-0.152,1.790
H10,-0.653,-1.574,-0.224
H11,1.084,1.070,-2.631

Relaxed:
atom,x (Å),y (Å),z (Å)
N1,1.532,-1.483,2.636
C2,0.753,-0.859,2.056
C3,-0.238,-0.083,1.306
C4,-0.368,-0.582,-0.114
C5,-0.169,0.183,-1.154
C6,0.089,0.937,-2.186
F7,-0.861,1.684,-2.777
H8,0.051,0.965,1.312
H9,-1.195,-0.172,1.821
H10,-0.651,-1.620,-0.247
H11,1.056,1.031,-2.653